Deprotonation enthalpies, calculated (isolated molecules, 298.15 K, ±2 kJ/mol)

**C#Cc1ncccc1S(C)(=O)=O**

ion formed: atom; deprotonation enthalpy (kJ/mol)
[C-]#Cc1ncccc1S(C)(=O)=O: C; 1491
C#Cc1ncccc1S([CH2-])(=O)=O: C; 1498

**C=CCC(O)(OC)c1cccs1**

C=CCC([O-])(OC)c1cccs1: O; 1479

**C=COCCC#N**

C=COC[CH-]C#N: C; 1508